# Computed reaction enthalpies from bond strengths (gas phase, 298.15 K, bond dissociation enthalpies in kJ/mol, ±2 kJ/mol)

C#CCCCC(C)C + chloromethane, CCl -> C#CCCCC + CC(C)Cl; broken C-C in C#CCCCC(C)C 365.4, C-Cl in chloromethane, CCl 349.7; formed C-C in C#CCCCC 374.8, C-Cl in CC(C)Cl 356.8; ΔH 715.1 - 731.6 = -16.5 kJ/mol